**Tautomeric equilibria, computed (gas phase, 298.15 K, from a machine-learned potential, ±0.6 kcal/mol)**

{"tautomer_a": "CC(=O)OC(CCC#N)c1ccc(C)cc1", "tautomer_b": "C=C(O)OC(CCC#N)c1ccc(C)cc1", "delta_h_a_to_b_kcal_per_mol": 25.5, "delta_g_a_to_b_kcal_per_mol": 25.9}
{"tautomer_a": "CC(=O)NCOC(=O)NCOC(C)=O", "tautomer_b": "CC(=O)OCNC(=O)OCN=C(C)O", "delta_h_a_to_b_kcal_per_mol": 16.6, "delta_g_a_to_b_kcal_per_mol": 16.8}
{"tautomer_a": "CC(=O)NCOC(=O)NCOC(C)=O", "tautomer_b": "C=C(O)NCOC(O)=NCOC(C)=O", "delta_h_a_to_b_kcal_per_mol": 45.5, "delta_g_a_to_b_kcal_per_mol": 45.7}
{"tautomer_a": "CC(=O)NCOC(=O)NCOC(C)=O", "tautomer_b": "CC(=O)NCOC(O)=NCOC(C)=O", "delta_h_a_to_b_kcal_per_mol": 18.6, "delta_g_a_to_b_kcal_per_mol": 18.8}
{"tautomer_a": "CC(=O)NCOC(=O)NCOC(C)=O", "tautomer_b": "C=C(O)NCOC(O)=NCOC(=C)O", "delta_h_a_to_b_kcal_per_mol": 72.4, "delta_g_a_to_b_kcal_per_mol": 74.1}
{"tautomer_a": "N#Cc1ccc(-c2cc(C3CC3)n[nH]2)cc1", "tautomer_b": "N#Cc1ccc(-c2cc(C3CC3)[nH]n2)cc1", "delta_h_a_to_b_kcal_per_mol": -1.2, "delta_g_a_to_b_kcal_per_mol": -1.2}
{"tautomer_a": "O=C(NCF)Nc1ccc(Cl)cc1", "tautomer_b": "OC(=NCF)Nc1ccc(Cl)cc1", "delta_h_a_to_b_kcal_per_mol": 14.5, "delta_g_a_to_b_kcal_per_mol": 14.5}
{"tautomer_a": "O=C(NCF)Nc1ccc(Cl)cc1", "tautomer_b": "OC(=Nc1ccc(Cl)cc1)NCF", "delta_h_a_to_b_kcal_per_mol": 12.5, "delta_g_a_to_b_kcal_per_mol": 12.4}